## Conformers of C#CCCOC(=O)OCc1ccc(Cl)cc1, computed (gas phase, atoms numbered as in the SMILES, hydrogens last, machine-learned potential, ±0.4 kJ/mol)

conformer	shape	relative energy (kJ/mol)
1	C2-C3-C4-O5 -175°; C3-C4-O5-C6 -81°; C4-O5-C6-O7 -1°; O5-C6-O8-C9 -176°; C6-O8-C9-C10 81°	0.00
2	C2-C3-C4-O5 -174°; C3-C4-O5-C6 -81°; C4-O5-C6-O7 -1°; O5-C6-O8-C9 -176°; C6-O8-C9-C10 80°	0.03
3	C2-C3-C4-O5 -59°; C3-C4-O5-C6 103°; C4-O5-C6-O7 13°; O5-C6-O8-C9 174°; C6-O8-C9-C10 -76°	0.37
4	C2-C3-C4-O5 -174°; C3-C4-O5-C6 -81°; C4-O5-C6-O7 0°; O5-C6-O8-C9 176°; C6-O8-C9-C10 -83°	0.58
5	C2-C3-C4-O5 -60°; C3-C4-O5-C6 -78°; C4-O5-C6-O7 -1°; O5-C6-O8-C9 -176°; C6-O8-C9-C10 82°	2.38